## Computed interaction energies (gas phase, molecules kept rigid in the shapes that they have in contact, zero with the same shapes far apart, ±0.1 kcal/mol)

### O=CC[C@@H]1CO1 and trimethylamine, CN(C)C, C···C

distance (Å),interaction energy (kcal/mol)
3.16,-2.5
3.36,-5.0
3.56,-5.6
3.76,-5.3
3.96,-4.6
4.26,-3.5
4.56,-2.6
5.06,-1.6
5.56,-0.9
6.56,-0.4
7.56,-0.2
9.56,-0.1

### C[S@@](=O)CF and chloromethane, CCl, S···Cl

distance (Å),interaction energy (kcal/mol)
3.89,-2.8
4.09,-5.2
4.29,-5.7
4.49,-5.4
4.69,-4.8
4.99,-3.7
5.29,-2.8
5.79,-1.8
6.29,-1.2
7.29,-0.5
8.29,-0.3
10.29,-0.1

### [SiH3]c1cnco1 and hydrogen chloride, Cl, N···H

distance (Å),interaction energy (kcal/mol)
1.45,-3.2
1.65,-7.0
1.85,-7.8
2.05,-7.4
2.25,-6.4
2.55,-4.9
2.85,-3.6
3.35,-2.2
3.85,-1.4
4.85,-0.6
5.85,-0.3
7.85,-0.1

### CBOC(C)=O and acetonitrile, CC#N, B···N

distance (Å),interaction energy (kcal/mol)
2.38,-3.8
2.58,-6.1
2.78,-6.6
2.98,-6.3
3.18,-5.6
3.48,-4.4
3.78,-3.4
4.28,-2.2
4.78,-1.4
5.78,-0.7
6.78,-0.4
8.78,-0.2

### CCCCN and dimethyl ether, COC, H···O

distance (Å),interaction energy (kcal/mol)
1.78,-1.3
1.98,-3.5
2.18,-3.9
2.38,-3.7
2.58,-3.2
2.88,-2.5
3.18,-1.8
3.68,-1.1
4.18,-0.7
5.18,-0.3
6.18,-0.2
8.18,-0.1

### pyridinium, c1cc[nH+]cc1 and ethylene oxide, C1CO1, H···O

distance (Å),interaction energy (kcal/mol)
1.27,-8.7
1.47,-17.4
1.67,-19.2
1.87,-18.2
2.07,-16.3
2.37,-13.3
2.67,-10.8
3.17,-7.8
3.67,-6.0
4.67,-3.8
5.67,-2.6
7.67,-1.5